Geometry and vibrations, calculated (gas phase, Å, at the energy minimum):

**N#Cc1ccc(C/C=C\Cl)cc1, C10H8ClN**

Frequencies (harmonic, cm-1): 21, 25, 76, 128, 157, 192, 274, 342, 383, 407, 431, 515, 547, 557, 568, 655, 686, 726, 767, 775, 836, 856, 864, 936, 952, 975, 992, 1041, 1050, 1128, 1189, 1199, 1219, 1230, 1261, 1312, 1325, 1351, 1373, 1444, 1487, 1547, 1613, 1659, 1678, 2280, 3054, 3106, 3167, 3182, 3184, 3209, 3210, 3229
Zero-point energy: 94.9 kcal/mol
Entropy at 298.15 K (vibrations below 60 cm^-1 counted as 60): 437.0 J/(mol K)
Rotational constants (GHz): 2.320, 0.334, 0.305

20
C10H8ClN
H 1.2763 -2.0985 -0.1905
H 0.1131 -2.1010 -1.5101
N -3.2958 2.8484 2.6900
C -2.3531 0.3666 0.4043
C -1.7854 1.2333 1.3368
C -0.4036 1.2296 1.5463
H 1.4680 0.3598 0.9808
C 3.0170 -0.6254 -1.5583
Cl 3.8551 -1.3957 -0.2569
H -1.9806 -1.1774 -1.0299
C -0.1603 -0.5168 -0.1092
C 1.7029 -0.7107 -1.7435
H 3.6681 -0.0601 -2.2052
C 0.3973 0.3613 0.8233
H 1.3018 -0.1606 -2.5865
H -3.4216 0.3752 0.2462
C 0.7316 -1.4576 -0.8833
H 0.0286 1.9035 2.2716
C -2.6211 2.1277 2.0841
C -1.5381 -0.5018 -0.3102

**C#C[C@@H]1C[C@@H](Oc2ccc3onnc3c2NC(C)=O)CCC[C@@H]1Cl, C17H18ClN3O3**

Frequencies (harmonic, cm-1): 23, 32, 36, 59, 68, 77, 84, 92, 105, 117, 124, 167, 189, 227, 231, 258, 264, 274, 289, 297, 311, 345, 359, 385, 394, 444, 469, 484, 494, 513, 542, 553, 590, 602, 608, 631, 641, 648, 649, 664, 668, 681, 736, 749, 785, 803, 819, 832, 836, 859, 883, 934, 946, 953, 960, 976, 994, 1011, 1031, 1052, 1053, 1060, 1085, 1104, 1109, 1165, 1176, 1185, 1192, 1227, 1247, 1258, 1260, 1270, 1284, 1291, 1303, 1330, 1344, 1351, 1358, 1371, 1377, 1393, 1404, 1405, 1410, 1427, 1453, 1475, 1482, 1486, 1490, 1495, 1500, 1502, 1507, 1548, 1656, 1668, 1779, 2174, 3018, 3040, 3046, 3047, 3050, 3055, 3056, 3076, 3079, 3090, 3100, 3102, 3135, 3158, 3195, 3230, 3459, 3626
Zero-point energy: 207.4 kcal/mol
Entropy at 298.15 K (vibrations below 60 cm^-1 counted as 60): 653.0 J/(mol K)
Rotational constants (GHz): 0.468, 0.121, 0.104

42
C17H18ClN3O3
C -1.1960 -3.6849 -0.4392
N 3.7208 -3.5826 2.6417
O -0.2078 0.4777 1.4834
C 3.2517 -1.4122 2.6489
C -0.0840 1.3325 0.3193
H 0.7077 1.1620 -1.6516
H -1.2034 -4.7217 -0.1063
H -1.2093 -3.6771 -1.5250
C 1.0222 -1.5303 1.6871
H -2.4799 3.6356 -0.6889
N 2.5783 -3.4757 2.1625
C 0.3233 4.0878 -2.0919
H 0.7598 2.0062 0.4868
H -2.3965 0.2634 -3.2222
Cl -3.2905 2.9217 -3.2070
C -1.3803 2.1279 0.3321
H -0.9689 1.2819 -3.2477
H -2.0848 -3.1906 -0.0525
H -2.1917 1.4440 0.5891
C 0.9540 -0.1535 1.8519
C 3.1952 -0.0304 2.8150
H 0.9269 -0.2571 -0.6632
C 2.0178 0.5752 2.4144
H -0.9603 -1.8312 1.3070
H 1.8936 1.6430 2.5309
C -2.5148 1.9302 -1.9267
H 4.0105 0.5285 3.2458
C 0.0852 -3.0509 0.0360
H -0.6763 -0.9876 -2.1756
C 2.2025 -2.1430 2.1190
O 1.1570 -3.2552 -0.4865
H -3.3439 1.4984 -1.3667
O 4.2332 -2.2565 2.9831
N -0.0553 -2.2416 1.1498
C -0.6229 3.5346 -1.5910
C 0.2030 0.5143 -0.9333
H -1.3189 2.8525 1.1433
C -1.7619 2.8608 -0.9651
C -1.7114 0.8271 -2.5888
H 1.1476 4.5833 -2.5421
C -1.0108 -0.1166 -1.6107
H -1.7205 -0.4898 -0.8651

**C#C[C@@H]1C[C@@H](Oc2ccc3onnc3c2NC(C)=O)CCC[C@H]1Cl, C17H18ClN3O3**

Frequencies (harmonic, cm-1): 21, 31, 36, 59, 74, 79, 88, 91, 104, 121, 126, 159, 201, 227, 233, 264, 270, 284, 287, 301, 311, 355, 362, 384, 437, 445, 469, 491, 500, 515, 539, 547, 586, 593, 600, 633, 640, 649, 650, 664, 679, 698, 741, 748, 765, 790, 811, 829, 837, 851, 887, 933, 946, 954, 960, 975, 988, 1008, 1024, 1046, 1055, 1064, 1084, 1100, 1109, 1150, 1185, 1186, 1206, 1233, 1238, 1248, 1257, 1259, 1290, 1297, 1316, 1331, 1342, 1351, 1362, 1370, 1389, 1392, 1405, 1405, 1408, 1424, 1453, 1473, 1479, 1484, 1491, 1495, 1499, 1505, 1508, 1548, 1655, 1668, 1779, 2169, 3032, 3034, 3037, 3047, 3048, 3055, 3068, 3082, 3084, 3092, 3101, 3115, 3131, 3164, 3195, 3230, 3458, 3619
Zero-point energy: 207.5 kcal/mol
Entropy at 298.15 K (vibrations below 60 cm^-1 counted as 60): 649.4 J/(mol K)
Rotational constants (GHz): 0.419, 0.135, 0.114

42
C17H18ClN3O3
C 0.4930 1.3684 4.4317
O -4.7397 0.7428 -2.9887
H 1.3153 -1.4987 3.0063
H -0.5088 1.7736 1.2398
C 2.2310 1.1965 2.4103
C 0.7466 -2.8679 -2.4986
H -0.1926 1.4410 5.2395
H -1.8872 3.0151 -0.2362
O 0.1287 1.3990 -0.6877
H 0.5880 -0.3300 -2.2859
C -1.1348 1.2649 -1.2056
H -0.9211 -0.6126 0.4397
H 0.7586 -3.7518 -1.8689
H 1.6239 2.7257 1.0287
C 1.2768 1.2958 3.5184
C -1.3664 0.2007 -2.0677
C -0.4916 -2.0677 -2.1899
N -0.3434 -0.7027 -2.3691
C -3.4139 2.1108 -1.4315
O -1.5396 -2.5677 -1.8499
H 2.3041 1.3041 0.2761
C 1.9612 -1.3849 2.1314
Cl 4.2253 -0.1981 1.2080
C 1.6333 1.6369 1.0675
C -2.1383 2.2024 -0.9037
H 0.6981 -3.1858 -3.5393
H 1.6948 -1.0259 0.0161
C -0.0739 -0.3091 1.0583
C -3.6331 1.0464 -2.3025
C 2.8753 -0.2023 2.4017
H -4.1839 2.8288 -1.1988
H -0.4262 -0.3585 2.0904
C 0.2322 1.1477 0.7359
H 3.3662 -0.3473 3.3613
N -4.3770 -0.4290 -3.7869
N -3.1958 -0.7397 -3.5544
H 1.6621 -2.2966 -2.3562
H 0.6767 -2.2797 0.6876
H 3.0473 1.8884 2.6283
C -2.6475 0.1286 -2.6239
H 2.5902 -2.2737 2.0829
C 1.0858 -1.2881 0.8854

**O=C(CBr)Cc1ccc(C(F)(F)F)cc1, C10H8BrF3O**

Frequencies (harmonic, cm-1): 3, 16, 34, 48, 60, 118, 137, 189, 239, 294, 332, 372, 408, 415, 426, 462, 506, 564, 585, 603, 633, 645, 693, 746, 774, 802, 843, 858, 859, 925, 953, 979, 994, 1039, 1091, 1117, 1127, 1160, 1179, 1207, 1210, 1224, 1234, 1282, 1313, 1337, 1352, 1359, 1449, 1461, 1474, 1559, 1630, 1668, 1767, 3070, 3104, 3130, 3180, 3188, 3192, 3206, 3217
Zero-point energy: 101.6 kcal/mol
Entropy at 298.15 K (vibrations below 60 cm^-1 counted as 60): 508.5 J/(mol K)
Rotational constants (GHz): 0.911, 0.187, 0.168

23
C10H8BrF3O
H 2.6841 -0.4677 0.9312
Br 3.4445 -0.7606 -1.8838
H 1.7099 1.4624 -0.0488
H 1.0321 -1.3003 -1.7712
C -0.3959 1.8568 -0.1377
F -3.4437 1.7503 -1.3648
C 1.8656 -2.2072 0.0049
C 1.9056 -1.8731 -1.4719
C 0.5741 -0.1918 0.7048
C -2.8833 2.1667 -0.2193
C 0.7195 1.0784 0.1541
O 1.8663 -3.3632 0.3584
C -0.7105 -0.6785 0.9584
C -1.8272 0.0908 0.6704
H 1.7083 -1.5027 1.9859
H -0.8327 -1.6646 1.3877
F -3.8243 2.0667 0.7268
H -0.2765 2.8442 -0.5575
C -1.6659 1.3605 0.1221
F -2.6039 3.4638 -0.3704
H 2.0006 -2.7839 -2.0495
C 1.7717 -1.0602 0.9941
H -2.8185 -0.2868 0.8762

**COc1ccc([C@@H]2CC[C@@H](C3CC3)C2=O)cc1, C15H18O2**

Frequencies (harmonic, cm-1): 21, 31, 53, 74, 92, 116, 156, 181, 192, 254, 262, 273, 301, 342, 357, 396, 424, 438, 488, 526, 536, 564, 583, 646, 701, 710, 749, 778, 802, 819, 831, 842, 866, 884, 902, 930, 945, 956, 979, 983, 998, 1024, 1033, 1052, 1072, 1083, 1103, 1130, 1131, 1141, 1166, 1171, 1183, 1199, 1203, 1214, 1225, 1227, 1236, 1272, 1281, 1287, 1304, 1308, 1340, 1346, 1350, 1370, 1435, 1449, 1476, 1480, 1499, 1506, 1510, 1518, 1520, 1556, 1627, 1666, 1797, 2979, 2998, 3020, 3035, 3042, 3087, 3108, 3112, 3142, 3150, 3154, 3156, 3190, 3197, 3213, 3218, 3230, 3245
Zero-point energy: 186.9 kcal/mol
Entropy at 298.15 K (vibrations below 60 cm^-1 counted as 60): 525.4 J/(mol K)
Rotational constants (GHz): 1.457, 0.192, 0.179

35
C15H18O2
C -0.5370 -0.5299 0.5849
C -0.1505 1.9133 1.1258
C 0.7898 -2.4002 1.3050
C 1.3118 -3.9217 -2.2702
H 1.8699 -3.1032 -2.6987
H -1.3842 6.9041 0.0901
C -1.6726 1.3586 -0.6319
H -2.1651 0.6205 -1.2477
H 1.3866 -0.3458 1.5482
H -1.2698 5.8325 1.5032
H 0.5402 1.6307 1.9080
H 1.6837 -2.7762 1.7983
H 0.1075 3.9981 1.5454
H 1.7255 -5.6929 -0.9874
C 0.7208 -3.7069 -0.9109
C -0.3969 3.2742 0.9245
H -1.4963 -0.9994 0.8448
H -0.0461 -3.0413 1.5970
C -0.7752 0.9388 0.3601
C -1.9227 2.7002 -0.8468
H 0.0846 5.9398 0.3515
C -1.0022 5.9555 0.4522
C -1.2865 3.6682 -0.0663
O -0.4669 -1.1424 -1.7830
H 1.9019 -1.9929 -0.4875
C 0.9150 -2.3912 -0.2184
H -0.2370 -4.1769 -0.7243
O -1.6066 4.9605 -0.3482
H 2.8510 -4.2914 -0.7062
C -0.0827 -1.3165 -0.6543
C 0.4774 -0.9429 1.6513
C 1.8958 -4.6316 -1.0792
H 0.1023 -0.8112 2.6644
H -2.6121 3.0240 -1.6132
H 0.7468 -4.5042 -2.9807